Enthalpies of isomers, computed (gas phase, 298.15 K):

C5H10O3 (±0.4 kcal/mol)

isomer: relative enthalpy (kcal/mol)
COC(=O)C[C@@H](C)O: 0.0
CCCOCC(=O)O: 6.2
CC[C@@H](O)C(=O)CO: 11.9
C=CC[C@@H](O)C(O)O: 19.2
OCC/C=C(\O)CO: 24.1
OCC[C@@]1(O)CCO1: 27.8
C=C[C@@](O)(CO)OC: 29.8
CC(C)CC(=O)OO: 50.5
CCCOOC(C)=O: 60.0
CC(C)[C@@H]1OCOO1: 73.9
C=CC[C@@H](O)COO: 86.2
COCC1COOC1: 87.7

C10H20OSSi (±0.2 kcal/mol)

C[S@@](=O)[C@@H]1CCC=C[C@H]1[Si](C)(C)C: 0.0
C[S@@](=O)[C@H]1CCC=C[C@@H]1[Si](C)(C)C: 0.4
C[S@@](=O)[C@@H]1CCC=C[C@@H]1[Si](C)(C)C: 1.5
C[S@@](=O)[C@H]1CCC=C[C@H]1[Si](C)(C)C: 1.9

C8H7N3O2S (±0.2 kcal/mol)

O/N=C/c1cc[nH]c1Oc1ccsn1: 0.0
O/N=C\c1cc[nH]c1Oc1ccsn1: 0.1

C16H15F2N3O3 (±1 kcal/mol)

C[C@@H]1NC[C@@](O)(/C(F)=C/c2cc(F)cc(C(=O)O)c2)c2nc[nH]c21: 0.0
CCO/C(=C\c1cnc(Cc2cccnc2)nc1C(=O)O)C(F)F: 12.7